## Calculated electron affinities of radicals (gas phase, 298.15 K, ±0.4 kcal/mol)

radical,anion,electron affinity (kcal/mol)
[C]#CC[SiH2]OC,[C-]#CC[SiH2]OC,69.8
[C]#CC[SiH2]C#C,[C-]#CC[SiH2]C#C,70.3
[C]#CC[SiH2]CSC,[C-]#CC[SiH2]CSC,72.3
[C]#C[SiH2]Cc1ccc(OC)cc1,[C-]#C[SiH2]Cc1ccc(OC)cc1,80.3
[C]#C[SiH2]CC#C,[C-]#C[SiH2]CC#C,81.8
[C]#C[SiH2]COc1ccccc1,[C-]#C[SiH2]COc1ccccc1,83.0
[C]#C[SiH2]CO,[C-]#C[SiH2]CO,84.7